Conformers, calculated (isolated molecules, atoms numbered as in the SMILES, hydrogens last, machine-learned potential, ±0.1 kcal/mol):

Cc1ccc(CO/C=C\S)cc1:

| conformer | shape | relative energy (kcal/mol) |
| --- | --- | --- |
| 1 | C4-C5-C6-O7 -40°; C5-C6-O7-C8 -66°; C6-O7-C8-C9 168°; C8-C9-S10-H22 2° | 0.00 |
| 2 | C4-C5-C6-O7 39°; C5-C6-O7-C8 66°; C6-O7-C8-C9 -176°; C8-C9-S10-H22 -2° | 0.03 |
| 3 | C4-C5-C6-O7 45°; C5-C6-O7-C8 64°; C6-O7-C8-C9 171°; C8-C9-S10-H22 -2° | 0.09 |
| 4 | C4-C5-C6-O7 60°; C5-C6-O7-C8 -174°; C6-O7-C8-C9 -171°; C8-C9-S10-H22 1° | 0.70 |
| 5 | C4-C5-C6-O7 -30°; C5-C6-O7-C8 -67°; C6-O7-C8-C9 152°; C8-C9-S10-H22 -167° | 0.96 |

Cc1ccc(CO/C=C/c2ccccc2)cc1:

| conformer | shape | relative energy (kcal/mol) |
| --- | --- | --- |
| 1 | C4-C5-C6-O7 32°; C5-C6-O7-C8 73°; C6-O7-C8-C9 -4°; C8-C9-C10-C11 -26° | 0.00 |
| 2 | C4-C5-C6-O7 36°; C5-C6-O7-C8 73°; C6-O7-C8-C9 -3°; C8-C9-C10-C11 -24° | 0.01 |
| 3 | C4-C5-C6-O7 -85°; C5-C6-O7-C8 180°; C6-O7-C8-C9 1°; C8-C9-C10-C11 22° | 0.31 |
| 4 | C4-C5-C6-O7 37°; C5-C6-O7-C8 71°; C6-O7-C8-C9 1°; C8-C9-C10-C11 27° | 0.33 |
| 5 | C4-C5-C6-O7 37°; C5-C6-O7-C8 71°; C6-O7-C8-C9 1°; C8-C9-C10-C11 27° | 0.35 |

Cl/C=C\OCc1ccc(Cl)cc1:

| conformer | shape | relative energy (kcal/mol) |
| --- | --- | --- |
| 1 | C2-C3-O4-C5 -160°; C3-O4-C5-C6 70°; O4-C5-C6-C7 31° | 0.00 |
| 2 | C2-C3-O4-C5 180°; C3-O4-C5-C6 -66°; O4-C5-C6-C7 -37° | 0.15 |
| 3 | C2-C3-O4-C5 -177°; C3-O4-C5-C6 178°; O4-C5-C6-C7 -40° | 1.02 |
| 4 | C2-C3-O4-C5 16°; C3-O4-C5-C6 68°; O4-C5-C6-C7 29° | 2.43 |

Cl/C=C/OCc1ccco1:

| conformer | shape | relative energy (kcal/mol) |
| --- | --- | --- |
| 1 | C2-C3-O4-C5 -1°; C3-O4-C5-C6 70°; O4-C5-C6-C7 53° | 0.00 |
| 2 | C2-C3-O4-C5 1°; C3-O4-C5-C6 -75°; O4-C5-C6-C7 122° | 0.15 |
| 3 | C2-C3-O4-C5 0°; C3-O4-C5-C6 -180°; O4-C5-C6-C7 0° | 0.35 |
| 4 | C2-C3-O4-C5 -175°; C3-O4-C5-C6 65°; O4-C5-C6-C7 -110° | 0.74 |

Cl/C=C\OCc1ccco1:

| conformer | shape | relative energy (kcal/mol) |
| --- | --- | --- |
| 1 | C2-C3-O4-C5 -178°; C3-O4-C5-C6 70°; O4-C5-C6-C7 92° | 0.00 |
| 2 | C2-C3-O4-C5 175°; C3-O4-C5-C6 65°; O4-C5-C6-C7 -111° | 0.05 |
| 3 | C2-C3-O4-C5 177°; C3-O4-C5-C6 66°; O4-C5-C6-C7 40° | 0.86 |
| 4 | C2-C3-O4-C5 175°; C3-O4-C5-C6 176°; O4-C5-C6-C7 -1° | 1.31 |

ClC/C=C/OCCc1ccccc1:

| conformer | shape | relative energy (kcal/mol) |
| --- | --- | --- |
| 1 | Cl1-C2-C3-C4 114°; C3-C4-O5-C6 2°; C4-O5-C6-C7 -180°; O5-C6-C7-C8 -179°; C6-C7-C8-C9 87° | 0.00 |
| 2 | Cl1-C2-C3-C4 -113°; C3-C4-O5-C6 0°; C4-O5-C6-C7 177°; O5-C6-C7-C8 -68°; C6-C7-C8-C9 82° | 0.37 |
| 3 | Cl1-C2-C3-C4 -112°; C3-C4-O5-C6 -1°; C4-O5-C6-C7 179°; O5-C6-C7-C8 -65°; C6-C7-C8-C9 -80° | 0.38 |
| 4 | Cl1-C2-C3-C4 113°; C3-C4-O5-C6 1°; C4-O5-C6-C7 179°; O5-C6-C7-C8 -68°; C6-C7-C8-C9 82° | 0.48 |
| 5 | Cl1-C2-C3-C4 113°; C3-C4-O5-C6 5°; C4-O5-C6-C7 79°; O5-C6-C7-C8 -179°; C6-C7-C8-C9 96° | 0.80 |